**Conformers (calculated, gas phase, atoms numbered as in the SMILES, hydrogens last, from a machine-learned potential, ±0.1 kcal/mol)**

**CNc1cnsc1C#C[C@@H]1C[C@@H](NC(=O)c2ccnnc2)CO1**

conformer	shape	energy above the lowest (kcal/mol)
1	C1-N2-C3-C4 -24°; C11-C12-N13-C14 -79°; C12-N13-C14-O15 -5°; N13-C14-C16-C17 -165°	0.00
2	C1-N2-C3-C4 -25°; C11-C12-N13-C14 -83°; C12-N13-C14-O15 -4°; N13-C14-C16-C17 177°	0.23
3	C1-N2-C3-C4 -24°; C11-C12-N13-C14 -79°; C12-N13-C14-O15 -4°; N13-C14-C16-C17 -167°	0.47
4	C1-N2-C3-C4 -25°; C11-C12-N13-C14 -148°; C12-N13-C14-O15 6°; N13-C14-C16-C17 164°	0.84
5	C1-N2-C3-C4 23°; C11-C12-N13-C14 -78°; C12-N13-C14-O15 -4°; N13-C14-C16-C17 -15°	0.96

**CNc1cnsc1C#C[C@@H]1C[C@H](NC(=O)c2ccnnc2)CO1**

conformer	shape	energy above the lowest (kcal/mol)
1	C1-N2-C3-C4 19°; C11-C12-N13-C14 175°; C12-N13-C14-O15 -10°; N13-C14-C16-C17 -179°	0.00
2	C1-N2-C3-C4 22°; C11-C12-N13-C14 77°; C12-N13-C14-O15 7°; N13-C14-C16-C17 158°	2.46
3	C1-N2-C3-C4 23°; C11-C12-N13-C14 89°; C12-N13-C14-O15 1°; N13-C14-C16-C17 -164°	6.10

**C#C[C@@H](NCn1ncnn1)c1csnc1[P@@](C)CC**

conformer	shape	energy above the lowest (kcal/mol)
1	C2-C3-N4-C5 57°; C3-N4-C5-N6 61°; N4-C5-N6-N7 57°; C2-C3-C11-C12 -8°; N14-C15-P16-C17 -41°	0.00
2	C2-C3-N4-C5 56°; C3-N4-C5-N6 61°; N4-C5-N6-N7 57°; C2-C3-C11-C12 -9°; N14-C15-P16-C17 -42°	0.75
3	C2-C3-N4-C5 -79°; C3-N4-C5-N6 62°; N4-C5-N6-N7 70°; C2-C3-C11-C12 -10°; N14-C15-P16-C17 -76°	1.99
4	C2-C3-N4-C5 -78°; C3-N4-C5-N6 58°; N4-C5-N6-N7 -101°; C2-C3-C11-C12 115°; N14-C15-P16-C17 -73°	3.40
5	C2-C3-N4-C5 78°; C3-N4-C5-N6 -75°; N4-C5-N6-N7 -67°; C2-C3-C11-C12 -23°; N14-C15-P16-C17 -6°	5.01

**CC[C@@H]1C[C@@H](C2CC2)CO1**

conformer	shape	energy above the lowest (kcal/mol)
1	C1-C2-C3-C4 175°; C4-C5-C6-C7 -89°	0.00
2	C1-C2-C3-C4 -179°; C4-C5-C6-C7 -159°	0.10
3	C1-C2-C3-C4 56°; C4-C5-C6-C7 -86°	0.20
4	C1-C2-C3-C4 -65°; C4-C5-C6-C7 -158°	0.26
5	C1-C2-C3-C4 179°; C4-C5-C6-C7 89°	0.44

**CC[C@@H]1C[C@H](C2CC2)CO1**

conformer	shape	energy above the lowest (kcal/mol)
1	C1-C2-C3-C4 179°; C4-C5-C6-C7 87°	0.00
2	C1-C2-C3-C4 -66°; C4-C5-C6-C7 87°	0.15
3	C1-C2-C3-C4 58°; C4-C5-C6-C7 88°	0.62
4	C1-C2-C3-C4 180°; C4-C5-C6-C7 31°	1.01
5	C1-C2-C3-C4 -64°; C4-C5-C6-C7 32°	1.18

**CCO[C@@H]1C[C@@H]1SC**

conformer	shape	energy above the lowest (kcal/mol)
1	C1-C2-O3-C4 -176°; C2-O3-C4-C5 153°; C5-C6-S7-C8 71°	0.00
2	C1-C2-O3-C4 177°; C2-O3-C4-C5 -79°; C5-C6-S7-C8 -139°	0.03
3	C1-C2-O3-C4 179°; C2-O3-C4-C5 -80°; C5-C6-S7-C8 81°	1.11
4	C1-C2-O3-C4 -173°; C2-O3-C4-C5 157°; C5-C6-S7-C8 -5°	1.14
5	C1-C2-O3-C4 75°; C2-O3-C4-C5 151°; C5-C6-S7-C8 71°	1.25